Conformers of O=C[C@]1(CC[C@@H]2CNCc3nncnc32)CCN[C@@H](O)N1 (calculated, gas phase, atoms numbered as in the SMILES, hydrogens last, ±0.004 eV):

conformer	shape	relative energy (eV)
1	O1-C2-C3-C4 -112°; C2-C3-C4-C5 64°; C3-C4-C5-C6 179°; C4-C5-C6-C7 64°; N18-C19-O20-H40 62°; C2 on C3 axial; C4 on C3 equatorial; O20 on C19 equatorial	0.000
2	O1-C2-C3-C4 104°; C2-C3-C4-C5 -69°; C3-C4-C5-C6 -180°; C4-C5-C6-C7 -63°; N18-C19-O20-H40 40°; C2 on C3 axial; C4 on C3 equatorial; O20 on C19 equatorial	0.014
3	O1-C2-C3-C4 -133°; C2-C3-C4-C5 83°; C3-C4-C5-C6 -52°; C4-C5-C6-C7 -65°; N18-C19-O20-H40 178°; C2 on C3 equatorial; C4 on C3 axial; O20 on C19 axial	0.030
4	O1-C2-C3-C4 -121°; C2-C3-C4-C5 62°; C3-C4-C5-C6 73°; C4-C5-C6-C7 178°; N18-C19-O20-H40 43°; C2 on C3 axial; C4 on C3 equatorial; O20 on C19 equatorial; hydrogen bond N21-H···N14 2.30 Å	0.066
5	O1-C2-C3-C4 87°; C2-C3-C4-C5 57°; C3-C4-C5-C6 -179°; C4-C5-C6-C7 -64°; N18-C19-O20-H40 -44°; C2 on C3 axial; C4 on C3 equatorial; O20 on C19 equatorial	0.082